Bonds broken and formed, computed (isolated molecules, 298.15 K, bond dissociation enthalpies in kJ/mol, machine-learned potential, ±2 kJ/mol)

NCC(O)CCc1ccccc1 + hydrogen sulfide (S) -> OC(S)CCc1ccccc1 + methylamine (CN)
Broken: C-C in NCC(O)CCc1ccccc1 344.4, S-H in hydrogen sulfide (S) 380.5
Formed: C-S in OC(S)CCc1ccccc1 305.7, C-H in methylamine (CN) 387.8
ΔH = 724.9 - 693.5 = 31.4 kJ/mol